Computed positions (Å), a molecule relaxed and distorted. Atoms in the order of the SMILES, hydrogens last

**CC(=O)/C=C(/O)c1ccc(C(F)(F)F)cc1**

Relaxed:
atom,x (Å),y (Å),z (Å)
C1,3.50,-2.02,-1.52
C2,2.27,-1.32,-0.99
O3,2.29,-0.73,0.07
C4,1.08,-1.45,-1.85
C5,-0.15,-0.97,-1.57
O6,-1.16,-1.30,-2.42
C7,-0.56,-0.12,-0.43
C8,-1.64,-0.52,0.36
C9,-2.08,0.27,1.40
C10,-1.45,1.49,1.65
C11,-1.97,2.37,2.75
F12,-3.02,3.09,2.33
F13,-1.05,3.24,3.17
F14,-2.38,1.66,3.80
C15,-0.38,1.90,0.87
C16,0.07,1.09,-0.17
H17,4.32,-1.88,-0.83
H18,3.30,-3.08,-1.66
H19,3.76,-1.61,-2.50
H20,1.18,-2.03,-2.76
H21,-1.94,-0.80,-2.19
H22,-2.12,-1.48,0.16
H23,-2.91,-0.05,2.02
H24,0.11,2.84,1.07
H25,0.91,1.40,-0.77

2.17 eV higher:
atom,x (Å),y (Å),z (Å)
C1,3.46,-2.07,-1.58
C2,2.31,-1.27,-0.90
O3,2.26,-0.74,0.19
C4,1.03,-1.47,-1.77
C5,-0.16,-0.91,-1.56
O6,-1.17,-1.31,-2.38
C7,-0.55,-0.15,-0.42
C8,-1.62,-0.63,0.36
C9,-2.06,0.33,1.46
C10,-1.46,1.61,1.70
C11,-1.98,2.42,2.77
F12,-3.03,3.09,2.30
F13,-1.07,3.20,3.21
F14,-2.43,1.65,3.85
C15,-0.39,1.91,0.74
C16,0.05,1.12,-0.20
H17,4.30,-1.92,-0.80
H18,3.28,-3.08,-1.64
H19,3.70,-1.60,-2.50
H20,1.18,-2.06,-2.73
H21,-1.96,-0.81,-2.17
H22,-2.09,-1.48,0.17
H23,-2.86,0.00,2.00
H24,0.06,2.85,1.08
H25,0.95,1.42,-0.73